Bonds broken and formed, computed (isolated molecules, 298.15 K, bond dissociation enthalpies in kJ/mol, ±2 kJ/mol)

CC(=O)CN=CCC#N + [H][H] (hydrogen) -> CC=O (acetaldehyde) + CN=CCC#N
Broken: C-C in CC(=O)CN=CCC#N 295.0, H-H in [H][H] (hydrogen) 435.4
Formed: C-H in CC=O (acetaldehyde) 372.9, C-H in CN=CCC#N 373.5
ΔH = 730.4 - 746.4 = -16.0 kJ/mol

CC(=O)CN=CCCO + C (methane) -> CCC(C)=O (2-butanone) + N=CCCO
Broken: C-N in CC(=O)CN=CCCO 292.7, C-H in C (methane) 438.0
Formed: C-C in CCC(C)=O (2-butanone) 353.8, N-H in N=CCCO 382.2
ΔH = 730.7 - 736.0 = -5.3 kJ/mol